## Computed enthalpies of homolysis (gas phase, 298.15 K, from a machine-learned potential, ±0.6 kcal/mol)

### c1cc(-c2ccncn2)ccn1

bond	radicals formed	enthalpy of homolysis (kcal/mol)
C-H	[c]1cncnc1-c1ccncc1 + [H]	112.9
C-C	[c]1ccncc1 + [c]1ccncn1	112.8
C-H	[c]1cnccc1-c1ccncn1 + [H]	112.1
C-H	[c]1nccc(-c2ccncc2)n1 + [H]	108.7
C-H	[c]1cc(-c2ccncn2)ccn1 + [H]	107.5
C-H	[c]1cc(-c2ccncc2)ncn1 + [H]	107.0

### CC(C)(C)C1CCC(C#N)C(C=O)C1

bond	radicals formed	enthalpy of homolysis (kcal/mol)
C-C	CC(C)(C)C1CC[CH]C(C=O)C1 + [C]#N	120.3
C-H	[CH2]C(C)(C)C1CCC(C#N)C(C=O)C1 + [H]	102.7
C-H	CC(C)(C)C1C[CH]C(C#N)C(C=O)C1 + [H]	101.0
C-H	CC(C)(C)C1[CH]C(C=O)C(C#N)CC1 + [H]	100.0
C-H	CC(C)(C)C1[CH]CC(C#N)C(C=O)C1 + [H]	99.2
C-H	CC(C)(C)[C]1CCC(C#N)C(C=O)C1 + [H]	97.4
C-H	CC(C)(C)C1CC[C](C#N)C(C=O)C1 + [H]	91.6
C-H	CC(C)(C)C1CCC(C#N)C([C]=O)C1 + [H]	90.8
C-H	CC(C)(C)C1CCC(C#N)[C](C=O)C1 + [H]	88.2
C-C	[CH3] + C[C](C)C1CCC(C#N)C(C=O)C1	85.7
C-C	C[C](C)C + N#CC1CC[CH]CC1C=O	83.8
C-C	CC(C)(C)C1C[CH]C(C#N)CC1 + [CH]=O	83.4

### COCNS(=O)(=O)CCc1ccccc1

bond	radicals formed	enthalpy of homolysis (kcal/mol)
C-H	COCNS(=O)(=O)CCc1[c]cccc1 + [H]	112.4
C-H	COCNS(=O)(=O)CCc1cc[c]cc1 + [H]	112.2
C-H	COCNS(=O)(=O)CCc1c[c]ccc1 + [H]	112.1
C-C	[CH2]CS(=O)(=O)NCOC + [c]1ccccc1	104.1
N-H	COC[N]S(=O)(=O)CCc1ccccc1 + [H]	103.0
C-H	COCNS(=O)(=O)[CH]Cc1ccccc1 + [H]	100.1
C-H	[CH2]OCNS(=O)(=O)CCc1ccccc1 + [H]	97.6
C-H	CO[CH]NS(=O)(=O)CCc1ccccc1 + [H]	95.5
C-N	[CH2]OC + [NH]S(=O)(=O)CCc1ccccc1	90.3
C-H	COCNS(=O)(=O)C[CH]c1ccccc1 + [H]	88.5
C-O	C[O] + [CH2]NS(=O)(=O)CCc1ccccc1	83.9
C-O	[CH3] + [O]CNS(=O)(=O)CCc1ccccc1	83.0
C-C	[CH2]S(=O)(=O)NCOC + [CH2]c1ccccc1	81.6
C-S	COCN[S](=O)=O + [CH2]Cc1ccccc1	77.2
N-S	COC[NH] + O=[S](=O)CCc1ccccc1	76.2

### CP(C)C1(F)CSC(N)(Cl)C1

bond	radicals formed	enthalpy of homolysis (kcal/mol)
C-F	CP(C)[C]1CSC(N)(Cl)C1 + [F]	106.0
N-H	CP(C)C1(F)CSC([NH])(Cl)C1 + [H]	100.5
C-H	CP(C)C1(F)[CH]C(N)(Cl)SC1 + [H]	98.7
C-H	[CH2]P(C)C1(F)CSC(N)(Cl)C1 + [H]	98.3
C-H	CP(C)C1(F)[CH]SC(N)(Cl)C1 + [H]	89.8
C-N	CP(C)C1(F)CS[C](Cl)C1 + [NH2]	81.1
C-P	[CH3] + C[P]C1(F)CSC(N)(Cl)C1	75.8
C-Cl	CP(C)C1(F)CS[C](N)C1 + [Cl]	75.8
C-P	C[P]C + NC1(Cl)C[C](F)CS1	70.5

### O=Cc1cccc(NC(=O)c2ccccc2)c1

bond	radicals formed	enthalpy of homolysis (kcal/mol)
C-H	O=Cc1[c]c(NC(=O)c2ccccc2)ccc1 + [H]	114.2
C-H	O=Cc1[c]ccc(NC(=O)c2ccccc2)c1 + [H]	114.1
C-H	O=Cc1cc[c]c(NC(=O)c2ccccc2)c1 + [H]	113.3
C-H	O=Cc1c[c]cc(NC(=O)c2ccccc2)c1 + [H]	113.0
C-H	O=Cc1cccc(NC(=O)c2cc[c]cc2)c1 + [H]	113.0
C-H	O=Cc1cccc(NC(=O)c2c[c]ccc2)c1 + [H]	112.9
C-H	O=Cc1cccc(NC(=O)c2[c]cccc2)c1 + [H]	110.3
C-N	O=Cc1c[c]ccc1 + [NH]C(=O)c1ccccc1	109.2
C-C	O=[C]Nc1cccc(C=O)c1 + [c]1ccccc1	101.2
C-C	[CH]=O + O=C(Nc1c[c]ccc1)c1ccccc1	99.5
N-H	O=Cc1cccc([N]C(=O)c2ccccc2)c1 + [H]	96.3
C-H	O=[C]c1cccc(NC(=O)c2ccccc2)c1 + [H]	91.3
C-N	[NH]c1cccc(C=O)c1 + O=[C]c1ccccc1	84.0

### C=CC(=C)c1ccc([N+](=O)[O-])cc1

bond	radicals formed	enthalpy of homolysis (kcal/mol)
C-H	C=CC(=C)c1c[c]c([N+](=O)[O-])cc1 + [H]	115.5
C-H	C=CC(=C)c1[c]cc([N+](=O)[O-])cc1 + [H]	113.9
C-H	[CH]=C(C=C)c1ccc([N+](=O)[O-])cc1 + [H]	112.5
C-H	[CH]=CC(=C)c1ccc([N+](=O)[O-])cc1 + [H]	110.8
C-C	C=[C]C=C + O=[N+]([O-])c1cc[c]cc1	105.4
C-C	[CH]=C + C=[C]c1ccc([N+](=O)[O-])cc1	104.7
C-H	C=[C]C(=C)c1ccc([N+](=O)[O-])cc1 + [H]	100.7
C-N	C=CC(=C)c1cc[c]cc1 + O=[N+][O-]	73.9